Calculated conformers (isolated molecules, atoms numbered as in the SMILES, hydrogens last, machine-learned potential, ±0.4 kJ/mol)

CC(C)(C)c1ccnc(C2CC2)c1:

{"conformer": "1", "shape": "C1-C2-C5-C6 62°; N8-C9-C10-C11 35°", "relative_energy_kj_per_mol": 0.00}
{"conformer": "2", "shape": "C1-C2-C5-C6 -121°; N8-C9-C10-C11 33°", "relative_energy_kj_per_mol": 0.12}
{"conformer": "3", "shape": "C1-C2-C5-C6 0°; N8-C9-C10-C11 146°", "relative_energy_kj_per_mol": 7.51}

CC(C)(C)c1ccnc(CN)c1:

{"conformer": "1", "shape": "C1-C2-C5-C6 4°; N8-C9-C10-N11 -47°; C9-C10-N11-H26 -63°", "relative_energy_kj_per_mol": 0.00}
{"conformer": "2", "shape": "C1-C2-C5-C6 -1°; N8-C9-C10-N11 162°; C9-C10-N11-H26 171°", "relative_energy_kj_per_mol": 1.26}
{"conformer": "3", "shape": "C1-C2-C5-C6 -180°; N8-C9-C10-N11 0°; C9-C10-N11-H26 -57°", "relative_energy_kj_per_mol": 2.18}
{"conformer": "4", "shape": "C1-C2-C5-C6 120°; N8-C9-C10-N11 -59°; C9-C10-N11-H26 54°", "relative_energy_kj_per_mol": 2.59}
{"conformer": "5", "shape": "C1-C2-C5-C6 1°; N8-C9-C10-N11 116°; C9-C10-N11-H26 66°", "relative_energy_kj_per_mol": 12.82}

CC(C)(C)c1ccnc(Cl)c1:

{"conformer": "1", "shape": "C1-C2-C5-C6 -180°", "relative_energy_kj_per_mol": 0.00}
{"conformer": "2", "shape": "C1-C2-C5-C6 0°", "relative_energy_kj_per_mol": 0.55}

CC(C)(C)c1ccnc(S)c1:

{"conformer": "1", "shape": "C1-C2-C5-C6 60°; N8-C9-S10-H23 0°", "relative_energy_kj_per_mol": 0.00}
{"conformer": "2", "shape": "C1-C2-C5-C6 0°; N8-C9-S10-H23 0°", "relative_energy_kj_per_mol": 0.67}
{"conformer": "3", "shape": "C1-C2-C5-C6 2°; N8-C9-S10-H23 179°", "relative_energy_kj_per_mol": 4.98}